## Electron affinities of radicals (computed, gas phase, 298.15 K, from a machine-learned potential, ±1.8 kJ/mol)

| radical | anion | electron affinity (kJ/mol) |
| --- | --- | --- |
| [NH][SiH2]CCN | [NH-][SiH2]CCN | 213.9 |
| CN(CBr)C(=O)C[S] | CN(CBr)C(=O)C[S-] | 269.0 |